Reaction enthalpies from bond strengths, computed (gas phase, 298.15 K, bond dissociation enthalpies in kJ/mol, machine-learned potential, ±2 kJ/mol)

CC(=O)Oc1cccc(C=O)c1 + water, O → CC(=O)Oc1cccc(C(=O)O)c1 + hydrogen, [H][H]
Broken: C-H in CC(=O)Oc1cccc(C=O)c1 381.7, O-H in water, O 496.4
Formed: C-O in CC(=O)Oc1cccc(C(=O)O)c1 459.1, H-H in hydrogen, [H][H] 435.4
ΔH = 878.1 - 894.5 = -16.4 kJ/mol